Vibrations, computed (isolated molecules, harmonic)

C[C@@H](CBr)c1cc(N)c(CN)c([C@H](CCO)NN)c1, C13H23BrN4O

Harmonic vibrations (cm^-1): 17, 31, 40, 48, 74, 85, 104, 121, 133, 148, 181, 187, 199, 234, 248, 250, 257, 273, 285, 292, 301, 333, 352, 377, 410, 429, 439, 454, 486, 506, 516, 560, 571, 616, 627, 674, 711, 744, 759, 781, 829, 862, 866, 880, 891, 898, 907, 930, 946, 975, 990, 1010, 1035, 1042, 1058, 1073, 1097, 1115, 1121, 1135, 1152, 1170, 1176, 1180, 1217, 1222, 1241, 1249, 1260, 1273, 1293, 1306, 1317, 1324, 1331, 1342, 1358, 1376, 1389, 1403, 1415, 1421, 1454, 1472, 1473, 1476, 1500, 1515, 1522, 1526, 1532, 1538, 1629, 1648, 1656, 1672, 1687, 2915, 2998, 3000, 3032, 3040, 3043, 3054, 3069, 3091, 3097, 3117, 3132, 3142, 3161, 3212, 3400, 3493, 3502, 3528, 3559, 3583, 3637, 3859
Zero-point energy: 9.912 eV
Entropy at 298.15 K (vibrations below 60 cm^-1 counted as 60): 629.0 J/(mol K)
Rotational constants (GHz): 0.356, 0.195, 0.153

C=CCNC(=O)[C@@H](C)N, C6H12N2O

Harmonic vibrations (cm^-1): 28, 62, 70, 128, 212, 237, 245, 296, 316, 339, 399, 530, 558, 564, 653, 672, 757, 847, 879, 911, 934, 946, 1016, 1020, 1037, 1060, 1076, 1156, 1164, 1232, 1283, 1308, 1320, 1365, 1376, 1403, 1408, 1449, 1479, 1503, 1505, 1567, 1662, 1697, 1748, 3035, 3039, 3040, 3096, 3112, 3147, 3150, 3161, 3244, 3510, 3594, 3596
Zero-point energy: 4.968 eV
Entropy at 298.15 K (vibrations below 60 cm^-1 counted as 60): 420.0 J/(mol K)
Rotational constants (GHz): 2.482, 0.997, 0.940

NCc1cccc(/C=C/c2ccc(N)cc2)c1, C15H16N2

Harmonic vibrations (cm^-1): 14, 29, 46, 53, 82, 133, 154, 174, 233, 246, 273, 284, 323, 347, 362, 396, 414, 456, 478, 504, 512, 539, 612, 630, 637, 653, 708, 732, 758, 801, 813, 824, 836, 867, 870, 881, 905, 910, 922, 951, 969, 979, 985, 992, 1015, 1031, 1091, 1099, 1106, 1147, 1155, 1182, 1188, 1199, 1236, 1255, 1301, 1312, 1326, 1340, 1348, 1360, 1362, 1373, 1392, 1470, 1479, 1498, 1520, 1558, 1624, 1629, 1649, 1656, 1666, 1672, 1687, 3051, 3098, 3146, 3154, 3165, 3167, 3169, 3171, 3174, 3184, 3194, 3197, 3490, 3568, 3573, 3671
Zero-point energy: 7.525 eV
Entropy at 298.15 K (vibrations below 60 cm^-1 counted as 60): 528.9 J/(mol K)
Rotational constants (GHz): 1.334, 0.157, 0.143

c1nnc2c(n1)SC[C@@H]2CC[C@@H]1C[C@@H]2[C@H]3CCCC[C@@H]3O[C@@H]2S1, C17H23N3OS2

Harmonic vibrations (cm^-1): 7, 40, 47, 63, 70, 103, 123, 138, 173, 180, 209, 223, 244, 263, 278, 326, 333, 338, 362, 394, 403, 424, 435, 461, 466, 480, 487, 526, 551, 595, 603, 623, 639, 711, 733, 746, 759, 778, 790, 808, 818, 829, 851, 864, 874, 887, 905, 919, 937, 957, 969, 979, 986, 1010, 1018, 1032, 1045, 1066, 1069, 1079, 1082, 1091, 1109, 1125, 1134, 1146, 1149, 1161, 1187, 1192, 1204, 1216, 1218, 1234, 1235, 1247, 1258, 1272, 1274, 1286, 1297, 1300, 1306, 1320, 1329, 1332, 1341, 1348, 1354, 1363, 1372, 1374, 1380, 1383, 1387, 1401, 1416, 1421, 1432, 1486, 1490, 1490, 1491, 1493, 1500, 1509, 1512, 1563, 1576, 2926, 3015, 3016, 3019, 3024, 3028, 3040, 3043, 3044, 3052, 3052, 3059, 3063, 3068, 3071, 3078, 3082, 3082, 3094, 3105, 3115, 3138, 3204
Zero-point energy: 10.553 eV
Entropy at 298.15 K (vibrations below 60 cm^-1 counted as 60): 598.0 J/(mol K)
Rotational constants (GHz): 0.321, 0.193, 0.145

c1nnc2c(n1)SC[C@@H]2CC[C@@H]1C[C@@H]2[C@H]3CCCC[C@H]3O[C@H]2S1, C17H23N3OS2

Harmonic vibrations (cm^-1): 14, 21, 34, 51, 76, 91, 98, 125, 132, 170, 179, 203, 228, 237, 271, 296, 339, 346, 368, 396, 413, 424, 446, 456, 464, 480, 506, 541, 555, 581, 596, 622, 629, 642, 712, 719, 735, 764, 787, 801, 816, 844, 860, 863, 875, 879, 907, 927, 958, 969, 978, 994, 1006, 1012, 1026, 1038, 1049, 1073, 1079, 1081, 1097, 1108, 1123, 1126, 1135, 1147, 1160, 1164, 1176, 1183, 1193, 1206, 1213, 1231, 1244, 1258, 1268, 1275, 1280, 1290, 1295, 1310, 1311, 1330, 1333, 1340, 1344, 1354, 1356, 1373, 1376, 1381, 1386, 1387, 1395, 1401, 1410, 1423, 1438, 1478, 1480, 1491, 1496, 1496, 1498, 1505, 1520, 1565, 1577, 2972, 3014, 3020, 3028, 3029, 3031, 3036, 3040, 3043, 3044, 3053, 3054, 3058, 3068, 3071, 3079, 3081, 3085, 3094, 3096, 3101, 3138, 3208
Zero-point energy: 10.548 eV
Entropy at 298.15 K (vibrations below 60 cm^-1 counted as 60): 611.2 J/(mol K)
Rotational constants (GHz): 0.560, 0.084, 0.079

c1nnc2c(n1)SC[C@@H]2CC[C@@H]1C[C@H]2[C@@H]3CCCC[C@H]3O[C@H]2S1, C17H23N3OS2

Harmonic vibrations (cm^-1): 22, 27, 40, 50, 62, 100, 122, 143, 175, 199, 206, 229, 238, 262, 284, 318, 333, 350, 384, 389, 404, 427, 444, 462, 477, 487, 490, 506, 530, 539, 600, 603, 659, 712, 722, 735, 744, 769, 803, 811, 822, 848, 852, 854, 869, 898, 925, 926, 949, 957, 968, 969, 988, 990, 1006, 1020, 1039, 1067, 1078, 1081, 1102, 1110, 1114, 1121, 1138, 1147, 1153, 1163, 1174, 1201, 1206, 1220, 1226, 1239, 1245, 1255, 1257, 1273, 1280, 1295, 1302, 1305, 1313, 1318, 1331, 1334, 1349, 1350, 1358, 1369, 1373, 1379, 1387, 1390, 1403, 1406, 1417, 1421, 1430, 1480, 1483, 1491, 1493, 1495, 1499, 1505, 1509, 1563, 1580, 2937, 2990, 3015, 3017, 3020, 3027, 3027, 3030, 3040, 3040, 3041, 3055, 3069, 3070, 3080, 3084, 3085, 3089, 3092, 3097, 3098, 3145, 3209
Zero-point energy: 10.556 eV
Entropy at 298.15 K (vibrations below 60 cm^-1 counted as 60): 599.3 J/(mol K)
Rotational constants (GHz): 0.353, 0.161, 0.134